**Conformers, computed (isolated molecules, atoms numbered as in the SMILES, hydrogens last, from a machine-learned potential, ±0.4 kJ/mol)**

O=C(O)N1CC[C@@H](Cl)C1

conformer  shape                                 ΔE (kJ/mol)
1          O1-C2-O3-H10 0°; O1-C2-N4-C5 0°       0.0
2          O1-C2-O3-H10 0°; O1-C2-N4-C5 2°       3.0
3          O1-C2-O3-H10 1°; O1-C2-N4-C5 176°     3.4
4          O1-C2-O3-H10 176°; O1-C2-N4-C5 -176°  28.1
5          O1-C2-O3-H10 180°; O1-C2-N4-C5 0°     31.0

O=C(O)N1CC[C@@H](O)C1

conformer  shape                                                   ΔE (kJ/mol)
1          O1-C2-O3-H10 -1°; O1-C2-N4-C5 -176°; C6-C7-O8-H16 171°  0.0
2          O1-C2-O3-H10 -1°; O1-C2-N4-C5 -5°; C6-C7-O8-H16 64°     3.2
3          O1-C2-O3-H10 0°; O1-C2-N4-C5 2°; C6-C7-O8-H16 -71°      5.7
4          O1-C2-O3-H10 0°; O1-C2-N4-C5 3°; C6-C7-O8-H16 -171°     5.8
5          O1-C2-O3-H10 1°; O1-C2-N4-C5 179°; C6-C7-O8-H16 -74°    6.4

O=C(O)N1CC[C@@H](S)C1

conformer  shape                                                 ΔE (kJ/mol)
1          O1-C2-O3-H10 0°; O1-C2-N4-C5 3°; C6-C7-S8-H16 58°     0.0
2          O1-C2-O3-H10 0°; O1-C2-N4-C5 -179°; C6-C7-S8-H16 60°  0.5
3          O1-C2-O3-H10 0°; O1-C2-N4-C5 178°; C6-C7-S8-H16 68°   0.7
4          O1-C2-O3-H10 -1°; O1-C2-N4-C5 -1°; C6-C7-S8-H16 -61°  1.5
5          O1-C2-O3-H10 0°; O1-C2-N4-C5 2°; C6-C7-S8-H16 -70°    2.0

O=C(O)N1CC[C@@H](c2ccccc2)C1

conformer  shape                                                  ΔE (kJ/mol)
1          O1-C2-O3-H15 0°; O1-C2-N4-C5 2°; C6-C7-C8-C9 -121°     0.0
2          O1-C2-O3-H15 -1°; O1-C2-N4-C5 -176°; C6-C7-C8-C9 91°   0.1
3          O1-C2-O3-H15 1°; O1-C2-N4-C5 179°; C6-C7-C8-C9 164°    3.4
4          O1-C2-O3-H15 0°; O1-C2-N4-C5 -179°; C6-C7-C8-C9 -176°  6.9
5          O1-C2-O3-H15 -177°; O1-C2-N4-C5 1°; C6-C7-C8-C9 56°    27.8

O=C(O)N1CCCC1

conformer  shape                              ΔE (kJ/mol)
1          O1-C2-O3-H9 0°; O1-C2-N4-C5 -179°  0.0
2          O1-C2-O3-H9 176°; O1-C2-N4-C5 -2°  28.2

O=C[C@@H]1CCN(C(=O)O)C1

conformer  shape                                                    ΔE (kJ/mol)
1          O1-C2-C3-C4 -6°; C5-N6-C7-O8 180°; N6-C7-O9-H17 180°     0.0
2          O1-C2-C3-C4 -10°; C5-N6-C7-O8 -3°; N6-C7-O9-H17 179°     1.5
3          O1-C2-C3-C4 -118°; C5-N6-C7-O8 179°; N6-C7-O9-H17 -180°  3.2
4          O1-C2-C3-C4 -120°; C5-N6-C7-O8 2°; N6-C7-O9-H17 -180°    3.3
5          O1-C2-C3-C4 115°; C5-N6-C7-O8 178°; N6-C7-O9-H17 -179°   5.1